Computed bonds broken and formed (gas phase, 298.15 K, bond dissociation enthalpies in kcal/mol, machine-learned potential, ±0.5 kcal/mol)

CCc1ccc(SC)nc1 + ClCl → CCc1cnc(SC)cc1Cl + Cl
Broken: C-H in CCc1ccc(SC)nc1 111.8, Cl-Cl in ClCl 57.8
Formed: C-Cl in CCc1cnc(SC)cc1Cl 96.5, H-Cl in Cl 103.0
ΔH = 169.6 - 199.5 = -29.9 kcal/mol

CCc1ccc([N+](=O)[O-])nc1 + [H][H] → C + Cc1ccc([N+](=O)[O-])nc1
Broken: C-C in CCc1ccc([N+](=O)[O-])nc1 77.8, H-H in [H][H] 104.1
Formed: C-H in C 104.7, C-H in Cc1ccc([N+](=O)[O-])nc1 89.8
ΔH = 181.9 - 194.5 = -12.6 kcal/mol

CN(C)c1ccc(-c2ccccc2)nc1 + CCl → Cc1ccccc1 + CN(C)c1ccc(Cl)nc1
Broken: C-C in CN(C)c1ccc(-c2ccccc2)nc1 115.2, C-Cl in CCl 83.6
Formed: C-C in Cc1ccccc1 103.0, C-Cl in CN(C)c1ccc(Cl)nc1 93.9
ΔH = 198.8 - 196.9 = 1.9 kcal/mol